Reaction thermochemistry, computed (isolated molecules, 298.15 K, ±3 kJ/mol)

reaction: type; heat of reaction (kJ/mol)
- CC(=O)NC1CCCC(C=[N+]=[N-])C1 + O -> CC(=O)O + [N-]=[N+]=CC1CCCC(N)C1: hydrolysis of the C(=O)-N bond; 24
- CC(=O)NC1CCCC(C=[N+]=[N-])C1 + ClCl -> CC(=O)NC1(Cl)CCCC(C=[N+]=[N-])C1 + Cl: chlorination of a saturated carbon; -129
- CC(=O)NC1CCCC(C=[N+]=[N-])C1 + ClCl -> CC(=O)NC1CCCC(Cl)(C=[N+]=[N-])C1 + Cl: chlorination of a saturated carbon; -138
- CC(=O)NC1CCCC(C=[N+]=[N-])C1 + O -> CC(=O)NC1CCCC(CO)C1 + N#N: exchange of diazo nitrogen for water; -241
- CC(=O)NC1CCCC(C=[N+]=[N-])C1 + C -> CC + [N-]=[N+]=CC1CCCC(NC=O)C1: exchange of groups with methane; 42
- CC(=O)NC1CCCC(C=[N+]=[N-])C1 + C -> C=[N+]=[N-] + CC(=O)NC1CCCC(C)C1: exchange of groups with methane; 10
- CC(=O)NC1CCCC(CO)C1 -> C=C1CCCC(NC(C)=O)C1 + O: loss of water; 26
- CC(=O)NC1CCCC(CO)C1 -> CC(=O)NC1CCCC(C=O)C1 + [H][H]: loss of hydrogen from the alcohol; 68
- CC(=O)NC1CCCC(CO)C1 + ClCl -> CC(=O)NC1CCC(Cl)C(CO)C1 + Cl: chlorination of a saturated carbon; -136
- CC(=O)NC1CCCC(CO)C1 + C -> CC(=O)NC1CCCC(C)C1 + CO: exchange of groups with methane; 22
- CC(=O)NC1CCCC(CO)C1 + O -> CC(=O)O + NC1CCCC(CO)C1: hydrolysis of the C(=O)-N bond; 24
- CC(=O)NC1CCCC(CO)C1 + ClCl -> CC(=O)NC1CC(Cl)CC(CO)C1 + Cl: chlorination of a saturated carbon; -132
- CC(=O)NC1CCCC(Cl)C1 + O -> CC(=O)NC1CCCC(O)C1 + Cl: exchange of chlorine for hydroxyl; 17
- CC(=O)NC1CCCC(Cl)C1 + ClCl -> CC(=O)NC1CC(Cl)CC(Cl)C1 + Cl: chlorination of a saturated carbon; -128
- CC(=O)NC1CCCC(Cl)C1 -> CC(=O)NC1C=CCCC1 + Cl: loss of hydrogen chloride; 69
- CC(=O)NC1CCCC(Cl)C1 + O -> CC(=O)O + NC1CCCC(Cl)C1: hydrolysis of the C(=O)-N bond; 23
- CC(=O)NC1CCCC(Cl)C1 + ClCl -> CC(=O)NC1CCCC(Cl)(Cl)C1 + Cl: chlorination of a saturated carbon; -119
- CC(=O)NC1CCCC(Cl)C1 -> CC(=O)NC1CC=CCC1 + Cl: loss of hydrogen chloride; 66
- CC(=O)NC1CCCC(Cl)C1 + C -> CC + O=CNC1CCCC(Cl)C1: exchange of groups with methane; 37
- CC(=O)NC1CCCC(F)C1 + ClCl -> O=C(CCl)NC1CCCC(F)C1 + Cl: chlorination of a saturated carbon; -114
- CC(=O)NC1CCCC(F)C1 + ClCl -> CC(=O)NC1CCCC(F)C1Cl + Cl: chlorination of a saturated carbon; -123
- CC(=O)NC1CCCC(F)C1 + O -> CC(=O)O + NC1CCCC(F)C1: hydrolysis of the C(=O)-N bond; 21
- CC(=O)NC1CCCC(F)C1 + C -> CC + O=CNC1CCCC(F)C1: exchange of groups with methane; 31
- CC(=O)NC1CCCC(N)C1 + O -> CC(=O)O + NC1CCCC(N)C1: hydrolysis of the C(=O)-N bond; 25
- CC(=O)NC1CCCC(N)C1 + C -> CC + NC1CCCC(NC=O)C1: exchange of groups with methane; 31
- CC(=O)NC1CCCC(N)C1 + ClCl -> CC(=O)NC1CCCC(N)(Cl)C1 + Cl: chlorination of a saturated carbon; -154
- CC(=O)NC1CCCC(N)C1 + ClCl -> CC(=O)NC1CCC(Cl)C(N)C1 + Cl: chlorination of a saturated carbon; -135
- CC(=O)NC1CCCC(O)C1 -> CC(=O)NC1CCCC(=O)C1 + [H][H]: loss of hydrogen from the alcohol; 68
- CC(=O)NC1CCCC(O)C1 + ClCl -> CC(=O)NC1CCCC(O)C1Cl + Cl: chlorination of a saturated carbon; -131
- CC(=O)NC1CCCC(O)C1 + ClCl -> CC(=O)NC1CCCC(O)(Cl)C1 + Cl: chlorination of a saturated carbon; -148
- CC(=O)NC1CCCC(O)C1 -> CC(=O)NC1C=CCCC1 + O: loss of water; 52
- CC(=O)NC1CCCC(O)C1 + O -> CC(=O)O + NC1CCCC(O)C1: hydrolysis of the C(=O)-N bond; 22
- CC(=O)NC1CCCC(O)C1 -> CC(=O)NC1CC=CCC1 + O: loss of water; 49
- CC(=O)NC1CCCC(O)C1 + C -> CC + O=CNC1CCCC(O)C1: exchange of groups with methane; 37
- CC(=O)NC1CCCC(OS(C)(=O)=O)C1 + N -> CC(=O)NC1CCCC(N)C1 + CS(=O)(=O)O: exchange of methylsulfonyloxy for amino; 20
- CC(=O)NC1CCCC(OS(C)(=O)=O)C1 + ClCl -> CS(=O)(=O)OC1CCCC(NC(=O)CCl)C1 + Cl: chlorination of a saturated carbon; -103
- CC(=O)NC1CCCC(OS(C)(=O)=O)C1 + C -> CC + CS(=O)(=O)OC1CCCC(NC=O)C1: exchange of groups with methane; 38
- CC(=O)NC1CCCC(OS(C)(=O)=O)C1 + O -> CC(=O)NC1CCCC(O)C1 + CS(=O)(=O)O: hydrolysis of the sulfonate or sulfate; 24
- CC(=O)NC1CCCC(OS(C)(=O)=O)C1 + O -> CC(=O)O + CS(=O)(=O)OC1CCCC(N)C1: hydrolysis of the C(=O)-N bond; 30
- CC(=O)NC1CCCC(OS(C)(=O)=O)C1 + ClCl -> CC(=O)NC1(Cl)CCCC(OS(C)(=O)=O)C1 + Cl: chlorination of a saturated carbon; -117
- CC(=O)NC1CCCC([N+](=O)[O-])C1 + 3 [H][H] -> CC(=O)NC1CCCC(N)C1 + 2 O: reduction of the nitro group with hydrogen; -432
- CC(=O)NC1CCCC([N+](=O)[O-])C1 + ClCl -> CC(=O)NC1CCC(Cl)C([N+](=O)[O-])C1 + Cl: chlorination of a saturated carbon; -123
- CC(=O)NC1CCCC([N+](=O)[O-])C1 + ClCl -> O=C(CCl)NC1CCCC([N+](=O)[O-])C1 + Cl: chlorination of a saturated carbon; -113
- CC(=O)NC1CCCC([N+](=O)[O-])C1 + O -> CC(=O)O + NC1CCCC([N+](=O)[O-])C1: hydrolysis of the C(=O)-N bond; 21
- CC(=O)NC1CCCC([N+](=O)[O-])C1 + C -> CC + O=CNC1CCCC([N+](=O)[O-])C1: exchange of groups with methane; 38